Calculated electron affinities of radicals (isolated molecules, 298.15 K, from a machine-learned potential, ±1.8 kJ/mol)

| radical | anion | electron affinity (kJ/mol) |
| --- | --- | --- |
| C[CH]S(C)=O | C[CH-]S(C)=O | 135.6 |
| [CH2]C(=O)NCC | [CH2-]C(=O)NCC | 144.5 |
| [CH2]C(=O)OCC | [CH2-]C(=O)OCC | 164.0 |
| CC[O] | CC[O-] | 165.1 |
| [CH2]S(=O)CC | [CH2-]S(=O)CC | 165.8 |
| C[CH]S(C)(=O)=O | C[CH-]S(C)(=O)=O | 181.9 |
| [CH2]S(=O)(=O)CC | [CH2-]S(=O)(=O)CC | 214.0 |
| CC[N]C(C)=O | CC[N-]C(C)=O | 251.5 |